Distorted molecules: calculated positions (Å), relaxed positions (Å), forces (kcal/mol/Å, ±0.2) and work on the way back, half of force times distance (kcal/mol); atoms in the order of the SMILES, hydrogens last

**C#CC/C=C\CC**

17
positions, relaxed positions, forces, work
C -0.264 -0.576 -3.471 -0.281 -0.589 -3.459 4.3 -4.3 18.0 0.1
C 0.068 -1.001 -2.372 0.024 -0.960 -2.353 -24.7 13.3 -9.7 0.7
C 0.325 -1.402 -0.932 0.407 -1.384 -1.005 126.2 34.4 -107.0 9.4
C 1.259 -0.322 -0.361 1.261 -0.349 -0.321 3.9 49.8 103.1 1.4
C 0.969 0.324 0.902 0.969 0.295 0.811 0.4 -52.6 -103.1 5.5
C -0.304 0.187 1.672 -0.270 0.172 1.642 -13.4 61.4 -72.4 0.4
C -1.153 1.513 1.588 -1.105 1.452 1.586 42.0 -60.8 -28.2 2.9
H -0.589 -0.147 -4.415 -0.553 -0.264 -4.432 8.8 -10.4 16.2 0.6
H -0.526 -1.725 -0.523 -0.493 -1.595 -0.431 -71.1 -11.7 51.6 0.4
H 0.981 -2.271 -1.095 0.962 -2.322 -1.081 -5.9 -3.4 11.5 0.2
H 2.319 -0.051 -0.797 2.190 -0.114 -0.826 -57.9 -22.9 9.6 4.3
H 1.651 1.045 1.299 1.691 1.024 1.164 12.0 6.8 0.0 0.2
H -0.024 -0.076 2.589 0.015 -0.025 2.677 23.5 -3.9 102.1 4.9
H -0.895 -0.625 1.450 -0.877 -0.673 1.321 -29.2 -43.1 -34.1 3.0
H -1.465 1.745 0.591 -1.439 1.644 0.568 5.0 0.8 -15.0 0.2
H -1.991 1.486 2.163 -1.981 1.377 2.228 -54.1 -7.1 41.8 1.5
H -0.515 2.217 1.968 -0.519 2.311 1.913 30.3 53.8 15.7 2.0

Sum of the work: 37.7 kcal/mol. Energy above the relaxed shape: 38.6 kcal/mol

**COc1ccc(/C=C/[C@@H](C=O)CF)cc1**

28
positions, relaxed positions, forces, work
C -2.045 2.800 -4.148 -2.072 2.670 -4.201 1.8 -146.6 -116.6 12.6
O -1.680 1.320 -3.846 -1.732 1.330 -3.901 -16.1 40.9 -7.7 0.8
C -1.185 1.078 -2.620 -1.224 1.087 -2.667 21.7 45.9 5.6 -0.3
C -0.916 2.151 -1.710 -1.013 2.058 -1.695 -64.1 -19.9 -86.6 3.4
C -0.534 1.677 -0.529 -0.484 1.681 -0.460 77.5 13.5 170.4 7.8
C -0.120 0.359 -0.132 -0.161 0.360 -0.169 -51.2 -13.6 -128.8 3.4
C 0.430 -0.033 1.114 0.392 0.037 1.147 -66.0 208.4 -14.9 8.3
C 0.906 -1.099 1.510 0.791 -1.165 1.579 25.4 -238.7 46.3 8.0
C 1.315 -1.515 2.981 1.330 -1.415 2.958 -5.8 123.9 -24.8 6.4
C 0.349 -2.173 3.808 0.320 -2.246 3.721 -48.4 -195.3 18.0 7.0
O 0.490 -3.481 4.152 0.528 -3.368 4.116 -5.7 148.6 -27.2 8.8
C 2.646 -2.080 2.947 2.677 -2.108 2.946 -3.5 -165.2 66.8 2.2
F 3.527 -1.392 2.361 3.613 -1.271 2.358 78.5 90.8 -69.4 9.0
C -0.398 -0.699 -1.273 -0.385 -0.602 -1.167 111.1 17.4 317.8 18.4
C -0.825 -0.289 -2.319 -0.906 -0.248 -2.393 -123.1 61.5 -298.4 17.3
H -1.182 3.321 -4.258 -1.198 3.321 -4.145 53.8 41.2 8.2 0.0
H -2.809 3.103 -3.588 -2.845 3.041 -3.526 -59.0 32.2 61.5 2.0
H -2.457 2.610 -5.231 -2.453 2.662 -5.217 15.8 15.0 46.7 0.7
H -1.321 3.203 -1.875 -1.248 3.095 -1.876 22.2 -38.9 6.7 2.9
H -0.360 2.541 0.309 -0.323 2.442 0.292 -9.1 -50.2 -39.3 2.7
H 0.358 0.914 1.728 0.490 0.879 1.826 12.9 -28.9 4.6 1.6
H 0.725 -2.064 0.798 0.728 -2.036 0.935 22.4 49.3 39.1 3.4
H 1.341 -0.467 3.460 1.419 -0.456 3.478 8.5 -23.7 -8.8 0.1
H -0.709 -1.828 3.920 -0.660 -1.761 3.873 25.4 10.8 4.1 0.9
H 2.585 -3.112 2.349 2.639 -3.032 2.371 -2.3 38.9 33.7 1.9
H 3.125 -2.314 3.979 3.011 -2.333 3.957 -34.9 0.5 -28.2 2.3
H -0.222 -1.623 -0.832 -0.149 -1.640 -0.983 4.9 -45.0 -13.9 1.6
H -1.060 -0.997 -3.210 -1.080 -0.986 -3.162 7.2 27.1 35.2 0.9

Sum of the work: 134.2 kcal/mol. Energy above the relaxed shape: 137.0 kcal/mol